# Isomers, calculated (gas phase, 298.15 K)

## C14H19N3O4 (±0.013 eV)

{"isomer": "COC(=O)c1ccccc1[C@H](O)[C@@H]1CN[C@@H](/C=N\\O)NC1", "enthalpy_above_the_lowest_of_these_ev": 0.000}
{"isomer": "COC(=O)c1ccccc1[C@H](O)[C@@H]1CN[C@@H](/C=N/O)NC1", "enthalpy_above_the_lowest_of_these_ev": 0.003}
{"isomer": "COC(=O)c1ccccc1[C@H](O)[C@@H]1CN[C@H](/C=N/O)NC1", "enthalpy_above_the_lowest_of_these_ev": 0.289}

## C7H12O2 (±0.008 eV)

{"isomer": "O=C[C@H]1CCCC[C@@H]1O", "enthalpy_above_the_lowest_of_these_ev": 0.000}
{"isomer": "O=C[C@H]1CCCC[C@H]1O", "enthalpy_above_the_lowest_of_these_ev": 0.017}

## C12H15NO4 (±0.03 eV)

{"isomer": "COC(=O)[C@H](N)C(=O)OCCc1ccccc1", "enthalpy_above_the_lowest_of_these_ev": 0.000}
{"isomer": "COC(=O)CNC(=O)Cc1ccc(OC)cc1", "enthalpy_above_the_lowest_of_these_ev": 0.125}
{"isomer": "COc1ccc(CC(=O)O/N=C/CCO)cc1", "enthalpy_above_the_lowest_of_these_ev": 2.309}